Calculated enthalpies of homolysis (gas phase, 298.15 K, ±0.02 eV)

CC(C)C1CC([N+](=O)[O-])CO1:

bond	radicals formed	enthalpy of homolysis (eV)
C-N	CC(C)C1C[CH]CO1 + O=[N+][O-]	2.617
C-C	C[CH]C (isopropyl radical) + O=[N+]([O-])C1C[CH]OC1	3.732
C-C	[CH3] (methyl radical) + C[CH]C1CC([N+](=O)[O-])CO1	3.893
C-H	CC(C)C1CC([N+](=O)[O-])[CH]O1 + [H] (hydrogen atom)	3.983
C-H	CC(C)C1C[C]([N+](=O)[O-])CO1 + [H] (hydrogen atom)	4.095
C-H	CC(C)[C]1CC([N+](=O)[O-])CO1 + [H] (hydrogen atom)	4.140
C-H	C[C](C)C1CC([N+](=O)[O-])CO1 + [H] (hydrogen atom)	4.251
C-H	CC(C)C1[CH]C([N+](=O)[O-])CO1 + [H] (hydrogen atom)	4.354
C-H	[CH2]C(C)C1CC([N+](=O)[O-])CO1 + [H] (hydrogen atom)	4.428

CC(C)C1COC(Br)C1:

bond	radicals formed	enthalpy of homolysis (eV)
C-Br	CC(C)C1C[CH]OC1 + [Br] (bromine atom)	3.022
C-C	C[CH]C (isopropyl radical) + BrC1C[CH]CO1	3.760
C-C	[CH3] (methyl radical) + C[CH]C1COC(Br)C1	3.859
C-H	CC(C)C1[CH]OC(Br)C1 + [H] (hydrogen atom)	4.155
C-H	CC(C)C1[CH]C(Br)OC1 + [H] (hydrogen atom)	4.168
C-H	CC(C)C1CO[C](Br)C1 + [H] (hydrogen atom)	4.205
C-H	CC(C)[C]1COC(Br)C1 + [H] (hydrogen atom)	4.216
C-H	C[C](C)C1COC(Br)C1 + [H] (hydrogen atom)	4.231
C-H	[CH2]C(C)C1COC(Br)C1 + [H] (hydrogen atom)	4.432

CC(C)C1COC(C#N)C1:

bond	radicals formed	enthalpy of homolysis (eV)
C-H	CC(C)C1CO[C](C#N)C1 + [H] (hydrogen atom)	3.672
C-C	C[CH]C (isopropyl radical) + N#CC1C[CH]CO1	3.751
C-C	[CH3] (methyl radical) + C[CH]C1COC(C#N)C1	3.842
C-H	CC(C)C1[CH]OC(C#N)C1 + [H] (hydrogen atom)	4.121
C-H	CC(C)[C]1COC(C#N)C1 + [H] (hydrogen atom)	4.212
C-H	C[C](C)C1COC(C#N)C1 + [H] (hydrogen atom)	4.247
C-H	CC(C)C1[CH]C(C#N)OC1 + [H] (hydrogen atom)	4.318
C-H	[CH2]C(C)C1COC(C#N)C1 + [H] (hydrogen atom)	4.428
C-C	CC(C)C1C[CH]OC1 + [C]#N	4.890

CC(C)C1COC(C(C)C)C1:

bond	radicals formed	enthalpy of homolysis (eV)
C-C	CC(C)C1C[CH]OC1 + C[CH]C (isopropyl radical)	3.651
C-C	C[CH]C (isopropyl radical) + CC(C)C1C[CH]CO1	3.719
C-C	[CH3] (methyl radical) + C[CH]C1COC(C(C)C)C1	3.834
C-C	C[CH]C1CC(C(C)C)CO1 + [CH3] (methyl radical)	3.879
C-H	CC(C)[C]1CC(C(C)C)CO1 + [H] (hydrogen atom)	4.032
C-H	CC(C)C1[CH]OC(C(C)C)C1 + [H] (hydrogen atom)	4.038
C-H	CC(C)[C]1COC(C(C)C)C1 + [H] (hydrogen atom)	4.195
C-H	C[C](C)C1COC(C(C)C)C1 + [H] (hydrogen atom)	4.235
C-H	C[C](C)C1CC(C(C)C)CO1 + [H] (hydrogen atom)	4.235
C-H	CC(C)C1[CH]C(C(C)C)OC1 + [H] (hydrogen atom)	4.273
C-H	[CH2]C(C)C1CC(C(C)C)CO1 + [H] (hydrogen atom)	4.416
C-H	[CH2]C(C)C1COC(C(C)C)C1 + [H] (hydrogen atom)	4.417